# Vibrations (calculated, gas phase, harmonic)

## C[Si](C)(C)N1CC[C@@H]2[C@@H]3CCC[C@@H]3CS[C@@H]2C1, C14H27NSSi

Frequencies (harmonic, cm-1): 28, 44, 56, 80, 134, 153, 158, 172, 174, 186, 198, 203, 211, 233, 246, 258, 276, 294, 325, 345, 356, 377, 406, 474, 505, 537, 585, 593, 604, 670, 672, 686, 696, 712, 749, 752, 760, 774, 776, 842, 857, 864, 865, 873, 877, 925, 933, 949, 954, 967, 982, 1015, 1028, 1031, 1065, 1068, 1099, 1118, 1135, 1147, 1187, 1191, 1210, 1222, 1226, 1246, 1255, 1264, 1279, 1282, 1288, 1290, 1307, 1316, 1323, 1336, 1340, 1342, 1348, 1362, 1374, 1380, 1383, 1389, 1406, 1420, 1456, 1460, 1463, 1467, 1471, 1478, 1480, 1489, 1491, 1492, 1498, 1502, 1513, 2954, 2960, 2968, 3007, 3018, 3022, 3026, 3027, 3033, 3036, 3039, 3041, 3047, 3053, 3066, 3092, 3092, 3094, 3095, 3098, 3102, 3104, 3106, 3107, 3111, 3114, 3118
Zero-point energy: 245.6 kcal/mol
Entropy at 298.15 K (vibrations below 60 cm^-1 counted as 60): 576.9 J/(mol K)
Rotational constants (GHz): 0.836, 0.236, 0.221

## C[Si](C)(C)N1CC[C@@H]2[C@@H]3CCC[C@H]3CS[C@@H]2C1, C14H27NSSi

Frequencies (harmonic, cm-1): 18, 22, 61, 70, 106, 120, 129, 144, 159, 167, 178, 184, 203, 209, 222, 234, 265, 278, 306, 332, 342, 350, 388, 454, 519, 543, 579, 624, 633, 673, 680, 687, 694, 696, 755, 757, 767, 774, 784, 796, 833, 859, 861, 871, 876, 920, 946, 958, 970, 986, 991, 1017, 1028, 1056, 1081, 1086, 1101, 1131, 1137, 1147, 1173, 1188, 1203, 1228, 1243, 1246, 1255, 1259, 1283, 1286, 1288, 1290, 1293, 1298, 1318, 1322, 1328, 1335, 1349, 1358, 1365, 1379, 1389, 1396, 1409, 1420, 1457, 1459, 1462, 1469, 1469, 1470, 1478, 1487, 1494, 1501, 1504, 1511, 1521, 2939, 2964, 2978, 3013, 3020, 3020, 3027, 3027, 3028, 3030, 3038, 3043, 3049, 3065, 3079, 3083, 3087, 3094, 3095, 3097, 3102, 3103, 3107, 3109, 3115, 3115, 3116
Zero-point energy: 245.1 kcal/mol
Entropy at 298.15 K (vibrations below 60 cm^-1 counted as 60): 593.9 J/(mol K)
Rotational constants (GHz): 0.820, 0.207, 0.185

## C[Si](C)(C)N1CC[C@@H]2C[C@@H](CC(=O)[C@@H]3CC[C@H]4CC[C@H]4C3)C[C@H]21, C20H35NOSi

Frequencies (harmonic, cm-1): 9, 12, 23, 34, 40, 64, 76, 100, 112, 119, 151, 160, 163, 166, 176, 186, 193, 203, 213, 220, 237, 253, 283, 291, 316, 347, 355, 363, 404, 411, 448, 467, 481, 526, 576, 586, 606, 631, 641, 658, 670, 687, 697, 735, 758, 764, 772, 783, 787, 816, 833, 850, 856, 858, 862, 880, 884, 891, 913, 926, 939, 944, 955, 961, 962, 968, 981, 1014, 1028, 1046, 1049, 1065, 1074, 1077, 1095, 1105, 1116, 1135, 1148, 1159, 1166, 1173, 1183, 1189, 1198, 1229, 1233, 1235, 1238, 1248, 1251, 1261, 1267, 1272, 1284, 1286, 1287, 1292, 1294, 1299, 1304, 1307, 1320, 1324, 1335, 1348, 1349, 1360, 1362, 1380, 1391, 1393, 1396, 1400, 1416, 1418, 1456, 1458, 1460, 1461, 1469, 1469, 1477, 1481, 1485, 1495, 1499, 1500, 1501, 1506, 1511, 1530, 1763, 2891, 2997, 2999, 3005, 3012, 3014, 3018, 3020, 3028, 3029, 3031, 3042, 3042, 3046, 3048, 3053, 3055, 3056, 3060, 3062, 3065, 3080, 3086, 3090, 3095, 3101, 3102, 3108, 3110, 3110, 3110, 3114, 3116, 3122, 3125
Zero-point energy: 325.4 kcal/mol
Entropy at 298.15 K (vibrations below 60 cm^-1 counted as 60): 703.2 J/(mol K)
Rotational constants (GHz): 0.386, 0.109, 0.099

## C[Si](C)(C)N1CC[C@@H]2C[C@@H](CC(=O)[C@H]3CC[C@@H]4CC[C@H]4C3)C[C@@H]21, C20H35NOSi

Frequencies (harmonic, cm-1): 11, 17, 22, 27, 43, 70, 90, 112, 116, 140, 154, 163, 171, 183, 189, 201, 204, 220, 230, 235, 241, 258, 305, 309, 321, 332, 350, 370, 388, 418, 445, 458, 491, 508, 568, 574, 617, 627, 643, 672, 686, 696, 697, 724, 757, 772, 773, 782, 807, 812, 825, 850, 860, 862, 866, 881, 895, 896, 914, 914, 926, 934, 953, 964, 971, 988, 1001, 1022, 1028, 1033, 1046, 1067, 1076, 1080, 1088, 1105, 1125, 1133, 1151, 1155, 1159, 1165, 1175, 1182, 1203, 1211, 1214, 1235, 1242, 1257, 1259, 1262, 1265, 1279, 1283, 1284, 1288, 1293, 1297, 1301, 1311, 1315, 1322, 1323, 1328, 1344, 1350, 1351, 1365, 1367, 1371, 1391, 1397, 1413, 1420, 1428, 1451, 1457, 1460, 1462, 1469, 1470, 1479, 1483, 1489, 1489, 1493, 1498, 1500, 1503, 1510, 1521, 1765, 2934, 2966, 2989, 3002, 3004, 3008, 3012, 3019, 3020, 3024, 3025, 3026, 3028, 3037, 3037, 3047, 3058, 3058, 3061, 3068, 3070, 3079, 3079, 3084, 3092, 3101, 3103, 3104, 3107, 3109, 3116, 3117, 3118, 3129, 3148
Zero-point energy: 325.6 kcal/mol
Entropy at 298.15 K (vibrations below 60 cm^-1 counted as 60): 693.2 J/(mol K)
Rotational constants (GHz): 0.494, 0.092, 0.085

## C[Si](C)(C)N1CC[C@@H]2C[C@@H](CC(=O)[C@H]3CC[C@@H]4CC[C@H]4C3)C[C@H]21, C20H35NOSi

Frequencies (harmonic, cm-1): 10, 14, 20, 26, 50, 66, 79, 91, 112, 124, 146, 161, 165, 168, 179, 193, 197, 202, 212, 219, 246, 262, 287, 313, 325, 331, 355, 364, 398, 414, 443, 462, 482, 507, 527, 569, 594, 624, 633, 643, 670, 687, 697, 718, 758, 771, 772, 786, 808, 818, 842, 851, 858, 859, 862, 866, 878, 913, 916, 916, 932, 943, 957, 958, 967, 971, 995, 1024, 1031, 1040, 1056, 1067, 1077, 1083, 1102, 1113, 1126, 1145, 1157, 1160, 1165, 1173, 1181, 1187, 1198, 1209, 1234, 1236, 1244, 1244, 1256, 1260, 1265, 1276, 1279, 1284, 1286, 1290, 1293, 1300, 1302, 1314, 1317, 1320, 1331, 1339, 1347, 1354, 1361, 1379, 1391, 1399, 1410, 1413, 1419, 1427, 1453, 1456, 1459, 1461, 1469, 1469, 1477, 1489, 1490, 1497, 1498, 1500, 1503, 1505, 1510, 1529, 1763, 2893, 2993, 2995, 3002, 3005, 3006, 3011, 3020, 3024, 3025, 3027, 3029, 3034, 3043, 3043, 3047, 3051, 3052, 3059, 3060, 3074, 3075, 3081, 3091, 3097, 3101, 3102, 3105, 3108, 3110, 3110, 3114, 3119, 3120, 3130
Zero-point energy: 325.3 kcal/mol
Entropy at 298.15 K (vibrations below 60 cm^-1 counted as 60): 703.2 J/(mol K)
Rotational constants (GHz): 0.604, 0.079, 0.076